Calculated conformers (isolated molecules, atoms numbered as in the SMILES, hydrogens last, from a machine-learned potential, ±0.4 kJ/mol)

**CC(C)[C@H](N)C(=O)NCS**

conformer: shape | relative energy (kJ/mol)
- 1: C1-C2-C4-N5 62°; C2-C4-N5-H19 -41°; C2-C4-C6-O7 -43°; C4-C6-N8-C9 172°; C6-N8-C9-S10 -74° | 0.0
- 2: C1-C2-C4-N5 60°; C2-C4-N5-H19 -40°; C2-C4-C6-O7 -36°; C4-C6-N8-C9 -176°; C6-N8-C9-S10 74° | 0.3
- 3: C1-C2-C4-N5 57°; C2-C4-N5-H19 39°; C2-C4-C6-O7 -66°; C4-C6-N8-C9 -172°; C6-N8-C9-S10 72° | 0.4
- 4: C1-C2-C4-N5 -170°; C2-C4-N5-H19 43°; C2-C4-C6-O7 -79°; C4-C6-N8-C9 174°; C6-N8-C9-S10 -92° | 9.6
- 5: C1-C2-C4-N5 62°; C2-C4-N5-H19 77°; C2-C4-C6-O7 -40°; C4-C6-N8-C9 179°; C6-N8-C9-S10 159° | 10.9

**CC(C)[C@H](N)C(=O)NCS(C)(=O)=O**

- 1: C1-C2-C4-N5 62°; C2-C4-N5-H22 76°; C2-C4-C6-O7 -36°; C4-C6-N8-C9 178°; C6-N8-C9-S10 99° | 0.0
- 2: C1-C2-C4-N5 -174°; C2-C4-N5-H22 159°; C2-C4-C6-O7 -79°; C4-C6-N8-C9 -177°; C6-N8-C9-S10 92° | 2.5
- 3: C1-C2-C4-N5 -52°; C2-C4-N5-H22 54°; C2-C4-C6-O7 -86°; C4-C6-N8-C9 -173°; C6-N8-C9-S10 97° | 4.5
- 4: C1-C2-C4-N5 73°; C2-C4-N5-H22 88°; C2-C4-C6-O7 -53°; C4-C6-N8-C9 177°; C6-N8-C9-S10 -97° | 6.8

**CC(C)[C@H](N)C(=O)NC[N+](=O)[O-]**

- 1: C1-C2-C4-N5 -66°; C2-C4-N5-H21 79°; C2-C4-C6-O7 -36°; C4-C6-N8-C9 -170°; C6-N8-C9-N10 78°; hydrogen bond N8-H···N5 2.11 Å | 0.0
- 2: C1-C2-C4-N5 -63°; C2-C4-N5-H21 79°; C2-C4-C6-O7 -40°; C4-C6-N8-C9 167°; C6-N8-C9-N10 -78° | 2.3
- 3: C1-C2-C4-N5 55°; C2-C4-N5-H21 142°; C2-C4-C6-O7 -63°; C4-C6-N8-C9 -175°; C6-N8-C9-N10 83° | 2.7
- 4: C1-C2-C4-N5 63°; C2-C4-N5-H21 162°; C2-C4-C6-O7 -81°; C4-C6-N8-C9 167°; C6-N8-C9-N10 -80°; hydrogen bond N8-H···N5 2.13 Å | 3.7

**CC(C)[C@H](N)C(=O)NCc1ccc(Cl)cc1**

- 1: C1-C2-C4-N5 -62°; C2-C4-N5-H25 80°; C2-C4-C6-O7 -41°; C4-C6-N8-C9 -178°; C6-N8-C9-C10 90°; hydrogen bond N8-H···N5 2.12 Å | 0.0
- 2: C1-C2-C4-N5 61°; C2-C4-N5-H25 160°; C2-C4-C6-O7 -68°; C4-C6-N8-C9 -170°; C6-N8-C9-C10 81° | 0.0
- 3: C1-C2-C4-N5 66°; C2-C4-N5-H25 42°; C2-C4-C6-O7 -77°; C4-C6-N8-C9 180°; C6-N8-C9-C10 -91° | 3.7
- 4: C1-C2-C4-N5 174°; C2-C4-N5-H25 55°; C2-C4-C6-O7 -89°; C4-C6-N8-C9 -171°; C6-N8-C9-C10 84° | 4.6
- 5: C1-C2-C4-N5 62°; C2-C4-N5-H25 81°; C2-C4-C6-O7 -44°; C4-C6-N8-C9 177°; C6-N8-C9-C10 -149° | 5.6

**CC(C)[C@H](N)C(=O)NCc1ccco1**

- 1: C1-C2-C4-N5 68°; C2-C4-N5-H23 165°; C2-C4-C6-O7 -75°; C4-C6-N8-C9 -166°; C6-N8-C9-C10 79° | 0.0
- 2: C1-C2-C4-N5 62°; C2-C4-N5-H23 79°; C2-C4-C6-O7 -40°; C4-C6-N8-C9 -176°; C6-N8-C9-C10 84° | 0.6
- 3: C1-C2-C4-N5 62°; C2-C4-N5-H23 77°; C2-C4-C6-O7 -41°; C4-C6-N8-C9 175°; C6-N8-C9-C10 -101° | 4.5
- 4: C1-C2-C4-N5 59°; C2-C4-N5-H23 160°; C2-C4-C6-O7 -67°; C4-C6-N8-C9 -173°; C6-N8-C9-C10 -168° | 5.6